Calculated conformers (isolated molecules, atoms numbered as in the SMILES, hydrogens last, ±0.1 kcal/mol)

O=[N+]([O-])c1ccc([C@@H]2CC[C@H](B(O)O)C2)cc1

{"conformer": "1", "shape": "O1-N2-C4-C5 -1°; C6-C7-C8-C9 -123°; C10-C11-B12-O13 112°; C11-B12-O13-H26 1°; C11-B12-O14-H27 179°", "energy_above_the_lowest_kcal_per_mol": 0.00}
{"conformer": "2", "shape": "O1-N2-C4-C5 -1°; C6-C7-C8-C9 -129°; C10-C11-B12-O13 58°; C11-B12-O13-H26 -180°; C11-B12-O14-H27 -1°", "energy_above_the_lowest_kcal_per_mol": 0.40}
{"conformer": "3", "shape": "O1-N2-C4-C5 0°; C6-C7-C8-C9 54°; C10-C11-B12-O13 123°; C11-B12-O13-H26 180°; C11-B12-O14-H27 180°", "energy_above_the_lowest_kcal_per_mol": 2.41}
{"conformer": "4", "shape": "O1-N2-C4-C5 1°; C6-C7-C8-C9 -128°; C10-C11-B12-O13 115°; C11-B12-O13-H26 -179°; C11-B12-O14-H27 179°", "energy_above_the_lowest_kcal_per_mol": 2.43}
{"conformer": "5", "shape": "O1-N2-C4-C5 1°; C6-C7-C8-C9 146°; C10-C11-B12-O13 106°; C11-B12-O13-H26 -178°; C11-B12-O14-H27 178°", "energy_above_the_lowest_kcal_per_mol": 3.47}

COC(=O)[C@@H]1N(C)CSC[C@@]1(Cl)SC#N

{"conformer": "1", "shape": "C1-O2-C3-O4 2°; O2-C3-C5-N6 -112°; C10-C11-S13-C14 -172°; C3 on C5 axial; C7 on N6 equatorial; Cl12 on C11 equatorial; S13 on C11 axial", "energy_above_the_lowest_kcal_per_mol": 0.00}
{"conformer": "2", "shape": "C1-O2-C3-O4 -3°; O2-C3-C5-N6 77°; C10-C11-S13-C14 -63°; C3 on C5 axial; C7 on N6 equatorial; Cl12 on C11 equatorial; S13 on C11 axial", "energy_above_the_lowest_kcal_per_mol": 2.28}
{"conformer": "3", "shape": "C1-O2-C3-O4 4°; O2-C3-C5-N6 -128°; C10-C11-S13-C14 62°; C3 on C5 equatorial; C7 on N6 equatorial; Cl12 on C11 axial; S13 on C11 equatorial", "energy_above_the_lowest_kcal_per_mol": 4.21}
{"conformer": "4", "shape": "C1-O2-C3-O4 -1°; O2-C3-C5-N6 53°; C10-C11-S13-C14 62°; C3 on C5 equatorial; C7 on N6 equatorial; Cl12 on C11 axial; S13 on C11 equatorial", "energy_above_the_lowest_kcal_per_mol": 5.08}
{"conformer": "5", "shape": "C1-O2-C3-O4 -2°; O2-C3-C5-N6 37°; C10-C11-S13-C14 -53°; C3 on C5 equatorial; C7 on N6 equatorial; Cl12 on C11 axial; S13 on C11 equatorial", "energy_above_the_lowest_kcal_per_mol": 5.66}

COC(=O)[C@@H]1N(C)CSC[C@]1(Cl)SC#N

{"conformer": "1", "shape": "C1-O2-C3-O4 1°; O2-C3-C5-N6 -108°; C10-C11-S13-C14 178°; C3 on C5 axial; C7 on N6 axial; Cl12 on C11 axial; S13 on C11 equatorial", "energy_above_the_lowest_kcal_per_mol": 0.00}
{"conformer": "2", "shape": "C1-O2-C3-O4 2°; O2-C3-C5-N6 -124°; C10-C11-S13-C14 -54°; C3 on C5 axial; C7 on N6 axial; Cl12 on C11 axial; S13 on C11 equatorial", "energy_above_the_lowest_kcal_per_mol": 0.83}
{"conformer": "3", "shape": "C1-O2-C3-O4 1°; O2-C3-C5-N6 -122°; C10-C11-S13-C14 55°; C3 on C5 axial; C7 on N6 axial; Cl12 on C11 axial; S13 on C11 equatorial", "energy_above_the_lowest_kcal_per_mol": 1.37}
{"conformer": "4", "shape": "C1-O2-C3-O4 -1°; O2-C3-C5-N6 64°; C10-C11-S13-C14 -49°; C3 on C5 axial; C7 on N6 axial; Cl12 on C11 axial; S13 on C11 equatorial", "energy_above_the_lowest_kcal_per_mol": 1.69}
{"conformer": "5", "shape": "C1-O2-C3-O4 -3°; O2-C3-C5-N6 61°; C10-C11-S13-C14 46°; C3 on C5 equatorial; C7 on N6 equatorial; Cl12 on C11 equatorial; S13 on C11 axial", "energy_above_the_lowest_kcal_per_mol": 2.87}